Stick-man of single atoms of C, C19, computed:

Start (Å):
C 1.76 0.10 -0.00
C 0.98 1.47 0.07
C -0.95 1.43 -0.05
C -1.77 0.08 -0.02
C -0.86 -1.44 -0.05
C 0.92 -1.40 0.03
C 0.06 -3.59 0.03
C 0.02 -5.26 -0.08
C 0.08 -7.00 -0.04
C -4.01 -2.11 -0.14
C -2.33 -2.70 -0.02
C 2.54 -2.63 -0.03
C 4.07 -1.96 0.06
C -2.96 -11.67 -0.05
C -2.17 -10.22 -0.04
C -1.29 -9.01 0.12
C 1.32 -8.97 -0.03
C 2.05 -10.24 -0.01
C 2.82 -11.71 0.06

Relaxed: C19
Energy released: 4337 kJ/mol, ±2%

Relaxed positions (Å):
C 1.49 -0.47 0.23
C 0.87 0.64 0.16
C -0.45 0.73 -0.01
C -1.21 -0.28 -0.12
C -0.66 -1.55 -0.07
C 0.77 -1.65 0.12
C -0.10 -3.87 -0.02
C -0.19 -5.21 -0.04
C -0.28 -6.45 -0.07
C -2.49 -3.21 -0.33
C -1.21 -2.91 -0.16
C 1.13 -3.08 0.14
C 2.36 -3.54 0.29
C -2.05 -9.90 -0.30
C -1.25 -8.89 -0.20
C -0.36 -7.78 -0.08
C 0.28 -9.00 -0.02
C 1.30 -9.82 0.09
C 2.33 -10.57 0.18